Bond strengths, calculated (gas phase, 298.15 K, ±0.02 eV)

**O=C(O)CCCCCc1ccccc1**

bond: radicals formed, bond dissociation enthalpy (eV)
- C-O: O=[C]CCCCCc1ccccc1 + [OH], 4.761
- C-C: O=[C]O + [CH2]CCCCc1ccccc1, 4.058
- C-C: [CH2]C(=O)O + [CH2]CCCc1ccccc1, 3.741
- C-C: [CH2]CC(=O)O + [CH2]CCc1ccccc1, 3.891
- C-C: [CH2]CCC(=O)O + [CH2]Cc1ccccc1, 3.907
- C-C: [CH2]CCCC(=O)O + [CH2]c1ccccc1, 3.365
- C-C: [CH2]CCCCC(=O)O + [c]1ccccc1, 4.471
- O-H: [O]C(=O)CCCCCc1ccccc1 + [H], 4.753
- C-H: O=C(O)[CH]CCCCc1ccccc1 + [H], 4.084
- C-H: O=C(O)C[CH]CCCc1ccccc1 + [H], 4.311
- C-H: O=C(O)CC[CH]CCc1ccccc1 + [H], 4.283
- C-H: O=C(O)CCC[CH]Cc1ccccc1 + [H], 4.299
- C-H: O=C(O)CCCC[CH]c1ccccc1 + [H], 3.850
- C-H: O=C(O)CCCCCc1[c]cccc1 + [H], 4.869
- C-H: O=C(O)CCCCCc1c[c]ccc1 + [H], 4.876
- C-H: O=C(O)CCCCCc1cc[c]cc1 + [H], 4.887

**N=CCc1ccc(C(F)(F)F)cc1**

- C-C: [CH]=N + [CH2]c1ccc(C(F)(F)F)cc1, 3.331
- C-C: [CH2]C=N + FC(F)(F)c1cc[c]cc1, 4.024
- C-C: N=CCc1cc[c]cc1 + F[C](F)F, 4.805
- C-F: N=CCc1ccc([C](F)F)cc1 + [F], 5.173
- N-H: [N]=CCc1ccc(C(F)(F)F)cc1 + [H], 3.917
- C-H: N=[C]Cc1ccc(C(F)(F)F)cc1 + [H], 4.187
- C-H: N=C[CH]c1ccc(C(F)(F)F)cc1 + [H], 3.565
- C-H: N=CCc1[c]cc(C(F)(F)F)cc1 + [H], 4.911
- C-H: N=CCc1c[c]c(C(F)(F)F)cc1 + [H], 4.944

**COC(=O)CN(C)C(=O)CF**

- C-O: [CH3] + CN(CC([O])=O)C(=O)CF, 3.877
- C-O: C[O] + CN(C[C]=O)C(=O)CF, 4.368
- C-C: CO[C]=O + [CH2]N(C)C(=O)CF, 3.737
- C-N: [CH2]C(=O)OC + C[N]C(=O)CF, 3.735
- C-N: COC(=O)C[N]C(=O)CF + [CH3], 3.925
- C-N: C[N]CC(=O)OC + O=[C]CF, 4.063
- C-C: COC(=O)CN(C)[C]=O + [CH2]F, 3.685
- C-F: [CH2]C(=O)N(C)CC(=O)OC + [F], 4.588
- C-H: [CH2]OC(=O)CN(C)C(=O)CF + [H], 4.332
- C-H: COC(=O)[CH]N(C)C(=O)CF + [H], 3.830
- C-H: [CH2]N(CC(=O)OC)C(=O)CF + [H], 4.098
- C-H: COC(=O)CN(C)C(=O)[CH]F + [H], 4.123